**Vibrations, calculated (isolated molecules, harmonic)**

O=C1OC[C@@H](OC(F)(F)F)[C@H]1Cc1ccccc1, C12H11F3O3

Vibrational wavenumbers, cm⁻¹: 19, 30, 51, 57, 81, 93, 150, 174, 181, 218, 241, 335, 352, 412, 416, 462, 472, 495, 531, 595, 606, 616, 629, 631, 683, 712, 733, 759, 775, 816, 859, 862, 865, 920, 934, 975, 990, 1000, 1007, 1019, 1026, 1050, 1080, 1097, 1112, 1159, 1170, 1175, 1188, 1200, 1221, 1232, 1250, 1263, 1273, 1308, 1318, 1333, 1347, 1360, 1391, 1404, 1424, 1488, 1496, 1516, 1534, 1633, 1655, 1859, 3032, 3064, 3067, 3121, 3123, 3162, 3171, 3177, 3187, 3197, 3208
Zero-point energy: 573.2 kJ/mol
Entropy at 298.15 K (vibrations below 60 cm^-1 counted as 60): 523.5 J/(mol K)
Rotational constants (GHz): 0.519, 0.356, 0.242

CC(=O)OCOCOCCCl, C6H11ClO4

Vibrational wavenumbers, cm⁻¹: 18, 34, 61, 62, 88, 100, 114, 196, 253, 271, 316, 370, 373, 448, 521, 608, 636, 698, 711, 835, 856, 987, 1006, 1015, 1035, 1073, 1081, 1106, 1122, 1178, 1182, 1196, 1240, 1271, 1284, 1310, 1334, 1342, 1409, 1426, 1444, 1464, 1478, 1480, 1487, 1511, 1522, 1533, 1814, 3018, 3036, 3056, 3068, 3079, 3097, 3100, 3123, 3144, 3163, 3185
Zero-point energy: 466.3 kJ/mol
Entropy at 298.15 K (vibrations below 60 cm^-1 counted as 60): 478.2 J/(mol K)
Rotational constants (GHz): 2.071, 0.378, 0.333

NCCOCB(O)O, C3H10BNO3

Vibrational wavenumbers, cm⁻¹: 43, 63, 104, 128, 173, 228, 306, 316, 393, 462, 495, 541, 592, 663, 802, 828, 886, 909, 927, 1018, 1029, 1066, 1077, 1147, 1168, 1219, 1244, 1282, 1294, 1391, 1396, 1408, 1436, 1474, 1487, 1489, 1518, 1668, 2976, 2987, 3015, 3023, 3054, 3100, 3502, 3587, 3816, 3860
Zero-point energy: 398.3 kJ/mol
Entropy at 298.15 K (vibrations below 60 cm^-1 counted as 60): 404.6 J/(mol K)
Rotational constants (GHz): 4.951, 0.837, 0.762

C=C/C=C/C=N\OC(C)=O, C7H9NO2

Vibrational wavenumbers, cm⁻¹: 37, 76, 80, 119, 187, 193, 197, 228, 251, 407, 458, 518, 529, 555, 572, 669, 698, 864, 881, 930, 938, 966, 978, 984, 1033, 1037, 1068, 1141, 1206, 1248, 1287, 1317, 1327, 1348, 1408, 1454, 1472, 1483, 1620, 1672, 1682, 1835, 3075, 3142, 3151, 3152, 3170, 3171, 3184, 3211, 3248
Zero-point energy: 391.5 kJ/mol
Entropy at 298.15 K (vibrations below 60 cm^-1 counted as 60): 429.8 J/(mol K)
Rotational constants (GHz): 4.596, 0.450, 0.411

C=C/C=C\C=N/OC(C)=O, C7H9NO2

Vibrational wavenumbers, cm⁻¹: 33, 55, 94, 116, 140, 187, 194, 263, 312, 364, 481, 515, 543, 572, 606, 682, 731, 836, 861, 921, 931, 942, 977, 991, 1030, 1031, 1068, 1075, 1200, 1251, 1275, 1317, 1361, 1405, 1408, 1471, 1473, 1483, 1606, 1663, 1681, 1836, 3075, 3151, 3152, 3160, 3180, 3184, 3199, 3226, 3249
Zero-point energy: 392.1 kJ/mol
Entropy at 298.15 K (vibrations below 60 cm^-1 counted as 60): 429.8 J/(mol K)
Rotational constants (GHz): 5.531, 0.454, 0.420